Bonds broken and formed, computed (isolated molecules, 298.15 K, bond dissociation enthalpies in kJ/mol, ±2 kJ/mol)

CC(C)(C)c1cnccc1C1CC1 + water (O) -> methanol (CO) + CC(C)c1cnccc1C1CC1
Broken: C-C in CC(C)(C)c1cnccc1C1CC1 315.8, O-H in water (O) 496.4
Formed: C-O in methanol (CO) 384.1, C-H in CC(C)c1cnccc1C1CC1 376.4
ΔH = 812.2 - 760.5 = 51.7 kJ/mol